Molecules relaxed and distorted: calculated positions (Å); atoms in the order of the SMILES, hydrogens last

C#CCCC(=O)O/N=C/[N+](=O)[O-]:

4.926 eV higher:
Positions:
C1 0.318 -2.784 2.981
C2 1.123 -1.898 2.323
C3 1.648 -0.875 1.643
C4 0.762 -0.201 0.535
C5 1.179 0.742 -0.295
O6 2.372 1.081 -0.230
O7 0.580 1.521 -1.371
N8 -0.730 0.932 -1.312
C9 -1.362 1.469 -2.169
N10 -2.808 1.152 -2.379
O11 -3.278 0.218 -1.581
O12 -3.476 1.772 -3.348
H13 -0.129 -3.418 3.492
H14 2.034 -0.034 2.225
H15 2.621 -1.394 1.140
H16 -0.204 0.080 1.150
H17 0.257 -1.049 -0.082
H18 -1.072 2.364 -2.909

Relaxed:
Positions:
C1 0.436 -2.737 3.037
C2 0.997 -1.893 2.388
C3 1.638 -0.860 1.577
C4 0.653 -0.279 0.567
C5 1.319 0.781 -0.261
O6 2.448 1.148 -0.170
O7 0.551 1.413 -1.241
N8 -0.750 0.947 -1.295
C9 -1.382 1.557 -2.205
N10 -2.783 1.187 -2.400
O11 -3.273 0.322 -1.704
O12 -3.346 1.819 -3.286
H13 -0.050 -3.484 3.613
H14 2.022 -0.069 2.219
H15 2.498 -1.280 1.055
H16 -0.216 0.150 1.064
H17 0.258 -1.052 -0.091
H18 -1.019 2.329 -2.868

Cc1ccc([C@@H]2C=C[C@@H](B(O)O)C=C2)cc1:

8.315 eV higher:
Positions:
C1 2.545 -3.894 2.331
C2 1.874 -2.931 1.562
C3 1.400 -1.696 2.066
C4 0.601 -0.664 1.215
C5 0.442 -0.823 -0.057
C6 -0.258 0.110 -0.786
C7 0.484 1.424 -0.949
C8 -0.090 2.599 -0.533
C9 -1.548 2.654 -0.324
B10 -2.264 3.505 -1.648
O11 -3.395 4.056 -1.247
O12 -1.759 3.356 -2.703
C13 -2.230 1.356 -0.097
C14 -1.732 0.337 -0.247
C15 0.898 -2.156 -0.561
C16 1.744 -3.055 0.078
H17 3.357 -4.441 1.624
H18 3.274 -3.455 2.933
H19 1.933 -4.505 2.802
H20 1.643 -1.409 3.081
H21 0.265 0.127 1.703
H22 -0.242 -0.362 -1.849
H23 1.516 1.461 -1.177
H24 0.597 3.315 -0.631
H25 -1.696 3.448 0.632
H26 -3.828 4.473 -2.078
H27 -1.106 2.937 -2.868
H28 -3.235 1.405 0.399
H29 -2.191 -0.665 -0.139
H30 0.855 -2.228 -1.833
H31 2.201 -4.077 -0.386

Relaxed:
Positions:
C1 2.634 -3.887 2.264
C2 1.911 -2.860 1.439
C3 1.399 -1.702 2.028
C4 0.705 -0.764 1.277
C5 0.500 -0.956 -0.090
C6 -0.259 0.079 -0.899
C7 0.477 1.393 -0.896
C8 -0.086 2.563 -0.584
C9 -1.544 2.735 -0.290
B10 -2.298 3.456 -1.491
O11 -3.469 4.100 -1.234
O12 -1.837 3.411 -2.771
C13 -2.225 1.410 -0.084
C14 -1.664 0.236 -0.381
C15 1.011 -2.105 -0.681
C16 1.708 -3.045 0.075
H17 3.274 -4.511 1.642
H18 3.254 -3.413 3.025
H19 1.927 -4.541 2.775
H20 1.550 -1.533 3.087
H21 0.316 0.130 1.750
H22 -0.304 -0.300 -1.927
H23 1.536 1.351 -1.121
H24 0.530 3.456 -0.575
H25 -1.683 3.352 0.602
H26 -3.865 4.450 -2.035
H27 -1.006 2.933 -2.830
H28 -3.239 1.436 0.294
H29 -2.222 -0.679 -0.222
H30 0.866 -2.270 -1.741
H31 2.100 -3.933 -0.406

CC(=O)N[C@H]1C[C@@H]1c1ccc(F)cc1:

0.402 eV higher:
Positions:
C1 -0.214 -0.803 -4.243
C2 -0.037 -0.289 -2.826
O3 1.006 0.001 -2.385
N4 -1.203 -0.325 -2.070
C5 -1.220 0.180 -0.748
C6 -2.048 -0.504 0.255
C7 -0.537 -0.662 0.321
C8 0.273 -0.042 1.365
C9 1.493 0.545 0.993
C10 2.301 1.140 1.985
C11 1.862 1.116 3.338
F12 2.671 1.667 4.233
C13 0.651 0.519 3.670
C14 -0.129 -0.063 2.696
H15 0.424 -1.658 -4.423
H16 -1.272 -1.021 -4.497
H17 0.128 -0.001 -4.943
H18 -2.082 -0.448 -2.531
H19 -1.032 1.281 -0.633
H20 -2.523 0.145 1.050
H21 -2.658 -1.342 -0.046
H22 -0.167 -1.595 -0.040
H23 1.762 0.533 -0.030
H24 3.253 1.608 1.746
H25 0.431 0.537 4.709
H26 -1.080 -0.519 2.965

Relaxed:
Positions:
C1 -0.228 -0.789 -4.257
C2 -0.069 -0.313 -2.835
O3 1.010 0.025 -2.382
N4 -1.204 -0.308 -2.080
C5 -1.185 0.184 -0.742
C6 -2.057 -0.489 0.277
C7 -0.565 -0.676 0.319
C8 0.269 -0.040 1.375
C9 1.480 0.560 1.021
C10 2.294 1.139 1.986
C11 1.878 1.109 3.306
F12 2.660 1.670 4.245
C13 0.687 0.528 3.693
C14 -0.117 -0.049 2.713
H15 0.399 -1.667 -4.395
H16 -1.254 -1.038 -4.516
H17 0.137 -0.013 -4.926
H18 -2.086 -0.475 -2.530
H19 -1.027 1.250 -0.638
H20 -2.509 0.146 1.025
H21 -2.659 -1.323 -0.049
H22 -0.209 -1.630 -0.049
H23 1.771 0.572 -0.023
H24 3.231 1.610 1.730
H25 0.402 0.530 4.735
H26 -1.053 -0.511 2.995

N#C/C=C\[C@H]1C[C@@H]1CF:

Relaxed:
Positions:
N1 -1.474 -3.087 -1.661
C2 -1.226 -1.995 -1.958
C3 -0.915 -0.650 -2.329
C4 -0.256 0.178 -1.507
C5 0.210 -0.162 -0.161
C6 1.532 0.400 0.310
C7 0.257 0.926 0.886
C8 -0.092 0.569 2.289
F9 -1.469 0.554 2.453
H10 -1.232 -0.331 -3.310
H11 -0.047 1.182 -1.859
H12 -0.048 -1.151 0.192
H13 2.142 -0.245 0.926
H14 2.079 1.032 -0.372
H15 -0.056 1.911 0.566
H16 0.311 1.294 2.996
H17 0.284 -0.424 2.539

5.666 eV higher:
Positions:
N1 -1.396 -3.013 -1.793
C2 -1.308 -1.907 -1.848
C3 -0.911 -0.711 -2.572
C4 -0.241 0.242 -1.511
C5 0.182 -0.297 -0.319
C6 1.475 0.519 0.265
C7 0.357 0.791 0.973
C8 -0.071 0.641 2.211
F9 -1.455 0.644 2.283
H10 -1.249 -0.346 -3.395
H11 -0.031 1.388 -1.962
H12 -0.048 -1.137 0.251
H13 2.088 -0.095 0.986
H14 2.189 0.956 -0.356
H15 -0.068 1.868 0.538
H16 0.391 1.467 2.870
H17 0.316 -0.471 2.462

CC(=O)Cc1cc(C2CC2)no1:

Relaxed:
Positions:
C1 -1.910 -2.795 1.025
C2 -1.453 -2.683 -0.403
O3 -2.205 -2.790 -1.342
C4 0.035 -2.425 -0.632
C5 0.444 -1.102 -0.092
C6 0.406 0.154 -0.597
C7 0.889 0.968 0.469
C8 1.068 2.424 0.501
C9 1.444 3.145 -0.768
C10 0.064 3.296 -0.211
N11 1.186 0.249 1.523
O12 0.904 -1.076 1.172
H13 -2.990 -2.895 1.056
H14 -1.445 -3.667 1.486
H15 -1.591 -1.926 1.598
H16 0.217 -2.466 -1.702
H17 0.618 -3.202 -0.135
H18 0.084 0.452 -1.578
H19 1.482 2.797 1.426
H20 1.568 2.543 -1.655
H21 2.126 3.976 -0.681
H22 -0.198 4.231 0.259
H23 -0.746 2.796 -0.720

9.324 eV higher:
Positions:
C1 -2.017 -2.833 1.169
C2 -1.502 -2.638 -0.490
O3 -2.152 -2.819 -1.370
C4 -0.036 -2.375 -0.680
C5 0.541 -1.174 -0.211
C6 0.354 -0.040 -0.701
C7 0.915 0.871 0.494
C8 1.046 2.469 0.469
C9 1.503 3.114 -0.619
C10 0.064 3.337 -0.269
N11 1.179 0.124 1.547
O12 0.873 -0.959 1.206
H13 -2.826 -2.892 0.963
H14 -1.365 -3.670 1.517
H15 -1.561 -1.925 1.701
H16 0.185 -2.501 -1.745
H17 0.541 -3.064 -0.076
H18 -0.029 0.335 -1.494
H19 1.571 2.713 1.581
H20 1.639 2.440 -1.522
H21 1.971 3.924 -0.723
H22 -0.198 4.156 0.316
H23 -0.527 2.884 -0.705

CO[C@H]1CC[C@@H](O)C1=O:

1.213 eV higher:
Positions:
C1 1.231 0.622 2.252
O2 0.286 -0.097 1.576
C3 0.668 -0.651 0.291
C4 -0.452 -1.583 -0.169
C5 -1.574 -0.618 -0.813
C6 -0.627 0.354 -1.622
O7 -1.305 1.636 -1.986
C8 0.557 0.646 -0.679
O9 1.131 1.637 -0.668
H10 2.194 -0.025 2.394
H11 0.963 0.878 3.272
H12 1.533 1.487 1.714
H13 1.585 -1.068 0.389
H14 -0.032 -2.206 -0.884
H15 -0.873 -2.102 0.623
H16 -2.112 -0.043 -0.050
H17 -2.302 -1.110 -1.414
H18 -0.286 -0.152 -2.430
H19 -0.543 2.280 -1.903

Relaxed:
Positions:
C1 1.305 0.608 2.261
O2 0.264 -0.104 1.610
C3 0.616 -0.563 0.321
C4 -0.481 -1.511 -0.153
C5 -1.535 -0.595 -0.794
C6 -0.672 0.371 -1.590
O7 -1.295 1.560 -1.982
C8 0.506 0.612 -0.662
O9 1.150 1.634 -0.654
H10 2.192 -0.024 2.361
H11 0.931 0.865 3.246
H12 1.572 1.514 1.719
H13 1.618 -1.004 0.328
H14 -0.075 -2.193 -0.901
H15 -0.865 -2.097 0.677
H16 -2.075 -0.039 -0.028
H17 -2.253 -1.130 -1.411
H18 -0.267 -0.165 -2.464
H19 -0.637 2.259 -1.889